Conformers of C#C/C=C/S[C@H](C=C)c1ccc(C(F)(F)F)cc1 (computed, gas phase, atoms numbered as in the SMILES, hydrogens last, machine-learned potential, ±0.1 kcal/mol)

conformer: shape | relative energy (kcal/mol)
1: C3-C4-S5-C6 -150°; C4-S5-C6-C7 -61°; S5-C6-C7-C8 114°; S5-C6-C9-C10 59°; C11-C12-C13-F14 -34° | 0.00
2: C3-C4-S5-C6 -149°; C4-S5-C6-C7 -62°; S5-C6-C7-C8 114°; S5-C6-C9-C10 64°; C11-C12-C13-F14 0° | 0.05
3: C3-C4-S5-C6 179°; C4-S5-C6-C7 -171°; S5-C6-C7-C8 -125°; S5-C6-C9-C10 49°; C11-C12-C13-F14 -31° | 0.63
4: C3-C4-S5-C6 156°; C4-S5-C6-C7 51°; S5-C6-C7-C8 -123°; S5-C6-C9-C10 41°; C11-C12-C13-F14 -40° | 0.78
5: C3-C4-S5-C6 169°; C4-S5-C6-C7 71°; S5-C6-C7-C8 2°; S5-C6-C9-C10 -74°; C11-C12-C13-F14 -147° | 1.16